**Dissociation curves of N=CCCF and CCO, F···H, calculated (isolated molecules, molecules kept rigid in the shapes that they have in contact, zero with the same shapes far apart, ±0.004 eV)**

| distance (Å) | interaction energy (eV) |
| --- | --- |
| 1.57 | -0.072 |
| 1.77 | -0.202 |
| 1.97 | -0.229 |
| 2.17 | -0.215 |
| 2.37 | -0.187 |
| 2.67 | -0.144 |
| 2.97 | -0.108 |
| 3.47 | -0.067 |
| 3.97 | -0.043 |
| 4.97 | -0.021 |
| 5.97 | -0.012 |
| 7.97 | -0.005 |